**Reaction thermochemistry (calculated, gas phase, 298.15 K, ±0.6 to 1.2 kcal/mol)**

reaction	type	heat of reaction (kcal/mol)	ΔG (kcal/mol)	log10 K
CCC1CC(N)CS1 + OO ⇌ CCC1CC(N)CS1=O + O	oxidation of the sulfur atom with hydrogen peroxide	-50.1	-49.1	36.0
CCC1CC(NC(=O)N2CCCCCNC2)CO1 + ClCl ⇌ CCC1CC(Cl)(NC(=O)N2CCCCCNC2)CO1 + Cl	chlorination of a saturated carbon	-30.4	-29.7	21.8
CCC1CC(O)CCS1 + ClCl ⇌ CCC1SCCC(O)C1Cl + Cl	chlorination of a saturated carbon	-32.6	-31.7	23.2
CCC1CC(S(N)(=O)=O)C([N+](=O)[O-])CN1CSc1cnno1 + ClCl ⇌ CCC1CC(S(N)(=O)=O)C([N+](=O)[O-])CN1CSc1onnc1Cl + Cl	chlorination of the aromatic ring	-24.4	-23.2	17.0
CCC1CC1C=NO + C ⇌ C=NO + CCC1CC1C	exchange of groups with methane	8.2	6.3	-4.6